## Proton affinities of CC(=O)CCCCS(C)(=O)=O, computed (gas phase, 298.15 K, machine-learned potential, ±0.5 kcal/mol)

ion formed	atom	proton affinity (kcal/mol)
CC(=[OH+])CCCCS(C)(=O)=O	O	216.1
CC(=O)CCCCS(C)(=O)=[OH+]	O	212.5